Relaxed molecules: calculated positions (Å); atoms in the order of the SMILES, hydrogens last

CC(=O)O[C@H]1C(=O)OC[C@@H]1c1cccs1

atom x y z
C1 -0.360 -3.513 1.081
C2 -0.855 -2.125 0.827
O3 -1.894 -1.828 0.302
O4 0.049 -1.216 1.274
C5 -0.314 0.145 1.174
C6 -0.356 0.784 2.556
O7 -0.698 0.282 3.582
O8 0.068 2.065 2.451
C9 0.421 2.352 1.086
C10 0.714 0.990 0.448
C11 0.624 0.975 -1.042
C12 -0.304 0.367 -1.844
C13 -0.072 0.602 -3.229
C14 1.023 1.381 -3.452
S15 1.784 1.831 -1.985
H16 -1.058 -4.227 0.658
H17 0.627 -3.638 0.643
H18 -0.270 -3.666 2.155
H19 -1.303 0.236 0.722
H20 -0.421 2.840 0.593
H21 1.276 3.022 1.097
H22 1.703 0.660 0.776
H23 -1.116 -0.236 -1.463
H24 -0.692 0.205 -4.018
H25 1.427 1.712 -4.394

CC(C)(C)[C@H]1C[C@@H]1/C=C\F

C8=C9 Z: C7 and F10 on the same side

atom x y z
C1 -0.909 1.303 1.330
C2 0.112 1.202 0.197
C3 0.029 2.450 -0.682
C4 1.512 1.111 0.796
C5 -0.250 -0.002 -0.657
C6 0.733 -0.743 -1.509
C7 0.141 -1.411 -0.285
C8 -0.834 -2.495 -0.461
C9 -0.985 -3.531 0.353
F10 -0.222 -3.679 1.455
H11 -0.872 0.416 1.962
H12 -0.710 2.176 1.954
H13 -1.921 1.395 0.934
H14 0.250 3.346 -0.099
H15 0.743 2.392 -1.503
H16 -0.969 2.562 -1.108
H17 1.619 0.249 1.454
H18 2.280 1.057 0.024
H19 1.708 2.003 1.390
H20 -1.246 0.076 -1.083
H21 0.404 -1.096 -2.475
H22 1.775 -0.465 -1.456
H23 0.804 -1.524 0.559
H24 -1.494 -2.462 -1.319
H25 -1.698 -4.331 0.233

NC/C(COC(F)(F)F)=N\O

C3=N10 E: C4 and O11 on opposite sides

atom x y z
N1 -0.805 1.379 -1.217
C2 0.321 1.630 -0.325
C3 0.963 0.346 0.119
C4 0.315 -0.970 -0.146
O5 -0.936 -0.965 0.582
C6 -1.673 -2.072 0.432
F7 -2.015 -2.294 -0.841
F8 -1.041 -3.171 0.855
F9 -2.781 -1.929 1.139
N10 2.080 0.281 0.738
O11 2.619 1.559 0.923
H12 -1.085 2.239 -1.663
H13 -1.601 1.039 -0.696
H14 0.074 2.209 0.572
H15 1.075 2.207 -0.860
H16 0.099 -1.084 -1.206
H17 0.950 -1.773 0.218
H18 3.443 1.369 1.375

C[S@](=O)/C(C[Si](C)(C)C)=N/O

C4=N10 E: S2 and O11 on opposite sides

atom x y z
C1 -0.688 3.657 0.031
S2 0.730 2.570 0.238
O3 1.158 2.183 -1.129
C4 -0.233 1.180 0.871
C5 -0.832 0.250 -0.109
Si6 0.244 -1.295 -0.438
C7 -0.424 -2.719 0.562
C8 0.107 -1.656 -2.262
C9 2.009 -0.937 0.032
N10 -0.241 1.134 2.146
O11 -0.999 0.039 2.599
H12 -0.315 4.573 -0.420
H13 -1.407 3.177 -0.631
H14 -1.120 3.859 1.009
H15 -0.935 0.766 -1.066
H16 -1.811 -0.072 0.247
H17 0.155 -3.626 0.379
H18 -0.381 -2.494 1.628
H19 -1.464 -2.931 0.306
H20 0.494 -0.819 -2.845
H21 -0.931 -1.823 -2.555
H22 0.675 -2.547 -2.530
H23 2.098 -0.714 1.097
H24 2.387 -0.081 -0.528
H25 2.644 -1.798 -0.181
H26 -0.921 0.123 3.553